Reaction thermochemistry (calculated, isolated molecules, 298.15 K, ±0.6 kcal/mol):

| reaction | ΔH (kcal/mol) |
| --- | --- |
| C=C(C)CC(O)(C#N)[N+](=O)[O-] + bromine (BrBr) ⇌ CC(Br)(CBr)CC(O)(C#N)[N+](=O)[O-] | -23.9 |
| C=C(C)CC(O)(C#N)[N+](=O)[O-] + hydrogen bromide (Br) ⇌ CC(CBr)CC(O)(C#N)[N+](=O)[O-] | -14.7 |
| C=C(C)CC(O)([SiH3])C#N + hydrogen chloride (Cl) ⇌ CC(C)(Cl)CC(O)([SiH3])C#N | -14.3 |
| C=C(C)CC(O)([SiH3])C#N ⇌ C=C(C)C=C([SiH3])C#N + water (O) | 0.0 |
| C=C(C)CC(O)C#N + bromine (BrBr) ⇌ CC(Br)(CBr)CC(O)C#N | -27.0 |
| C=C(C)CC(O)C#N ⇌ C=C(C)C=CC#N + water (O) | 2.3 |
| C=CC(O)(C#N)CBr + ammonia (N) ⇌ C=CC(O)(C#N)CN + hydrogen bromide (Br) | 0.1 |
| C=CC(O)(C#N)CBr + chlorine (ClCl) ⇌ C=CC(O)(C#N)C(Cl)Br + hydrogen chloride (Cl) | -24.1 |
| C=CC(O)(C#N)CC(C)=O + hydrogen chloride (Cl) ⇌ CC(=O)CC(O)(C#N)CCCl | -15.4 |
| C=CC(O)(C#N)CC(C)=O + 1,3-butadiene (C=CC=C) ⇌ CC(=O)CC(O)(C#N)C1CC=CCC1 | -42.0 |
| C=CC(O)(C#N)CF + water (O) ⇌ C=CC(O)(CF)C(N)=O | -24.8 |
| C=CC(O)(C#N)CF + methane (C) ⇌ propene (C=CC) + N#CC(O)CF | 5.4 |